**Conformers of C#CC[C@@H](OC(C)=O)c1cccs1 (computed, gas phase, atoms numbered as in the SMILES, hydrogens last, ±0.4 kJ/mol)**

conformer: shape, energy above the lowest (kJ/mol)
- 1: C2-C3-C4-O5 63°; C3-C4-O5-C6 -153°; C4-O5-C6-C7 -178°; C3-C4-C9-C10 137°, 0.0
- 2: C2-C3-C4-O5 176°; C3-C4-O5-C6 -155°; C4-O5-C6-C7 -175°; C3-C4-C9-C10 136°, 0.5
- 3: C2-C3-C4-O5 178°; C3-C4-O5-C6 -83°; C4-O5-C6-C7 -179°; C3-C4-C9-C10 112°, 1.8
- 4: C2-C3-C4-O5 -53°; C3-C4-O5-C6 -78°; C4-O5-C6-C7 179°; C3-C4-C9-C10 112°, 3.9